**Computed conformers (gas phase, atoms numbered as in the SMILES, hydrogens last, machine-learned potential, ±0.4 kJ/mol)**

CS/N=C/C=C\CC(C)=O

conformer: shape, ΔE (kJ/mol)
- 1: C1-S2-N3-C4 -180°; N3-C4-C5-C6 179°; C5-C6-C7-C8 -107°; C6-C7-C8-C9 83°, 0.0
- 2: C1-S2-N3-C4 178°; N3-C4-C5-C6 179°; C5-C6-C7-C8 145°; C6-C7-C8-C9 -169°, 0.9
- 3: C1-S2-N3-C4 -180°; N3-C4-C5-C6 -178°; C5-C6-C7-C8 -78°; C6-C7-C8-C9 -74°, 1.1
- 4: C1-S2-N3-C4 177°; N3-C4-C5-C6 -17°; C5-C6-C7-C8 75°; C6-C7-C8-C9 20°, 2.6
- 5: C1-S2-N3-C4 -174°; N3-C4-C5-C6 19°; C5-C6-C7-C8 -106°; C6-C7-C8-C9 82°, 4.7

CS/N=C\C=C/CC(C)=O

- 1: C1-S2-N3-C4 180°; N3-C4-C5-C6 -179°; C5-C6-C7-C8 -109°; C6-C7-C8-C9 84°, 0.0
- 2: C1-S2-N3-C4 -179°; N3-C4-C5-C6 -176°; C5-C6-C7-C8 139°; C6-C7-C8-C9 -168°, 0.6

CS/N=C\C=C\CCO

- 1: C1-S2-N3-C4 180°; N3-C4-C5-C6 180°; C5-C6-C7-C8 107°; C6-C7-C8-O9 -66°; C7-C8-O9-H20 55°, 0.0
- 2: C1-S2-N3-C4 -179°; N3-C4-C5-C6 -179°; C5-C6-C7-C8 -121°; C6-C7-C8-O9 -62°; C7-C8-O9-H20 176°, 2.6
- 3: C1-S2-N3-C4 -180°; N3-C4-C5-C6 180°; C5-C6-C7-C8 116°; C6-C7-C8-O9 175°; C7-C8-O9-H20 177°, 4.4
- 4: C1-S2-N3-C4 179°; N3-C4-C5-C6 180°; C5-C6-C7-C8 117°; C6-C7-C8-O9 174°; C7-C8-O9-H20 67°, 4.8
- 5: C1-S2-N3-C4 180°; N3-C4-C5-C6 179°; C5-C6-C7-C8 113°; C6-C7-C8-O9 62°; C7-C8-O9-H20 -77°, 5.0

CS/N=C/C=C/CN

- 1: C1-S2-N3-C4 180°; N3-C4-C5-C6 -180°; C5-C6-C7-N8 0°; C6-C7-N8-H17 -59°, 0.0
- 2: C1-S2-N3-C4 -180°; N3-C4-C5-C6 180°; C5-C6-C7-N8 -124°; C6-C7-N8-H17 67°, 0.5
- 3: C1-S2-N3-C4 180°; N3-C4-C5-C6 -180°; C5-C6-C7-N8 117°; C6-C7-N8-H17 -53°, 1.0
- 4: C1-S2-N3-C4 180°; N3-C4-C5-C6 -179°; C5-C6-C7-N8 -5°; C6-C7-N8-H17 175°, 1.5
- 5: C1-S2-N3-C4 -179°; N3-C4-C5-C6 -179°; C5-C6-C7-N8 -124°; C6-C7-N8-H17 -179°, 7.5

CS/N=C/C=C\CN

- 1: C1-S2-N3-C4 180°; N3-C4-C5-C6 -180°; C5-C6-C7-N8 -123°; C6-C7-N8-H17 -176°, 0.0
- 2: C1-S2-N3-C4 174°; N3-C4-C5-C6 -24°; C5-C6-C7-N8 82°; C6-C7-N8-H17 -61°, 4.2
- 3: C1-S2-N3-C4 -179°; N3-C4-C5-C6 -177°; C5-C6-C7-N8 -61°; C6-C7-N8-H17 -173°, 4.4
- 4: C1-S2-N3-C4 -179°; N3-C4-C5-C6 -178°; C5-C6-C7-N8 -54°; C6-C7-N8-H17 -174°, 4.6

CS/N=C\C=C/CN

- 1: C1-S2-N3-C4 179°; N3-C4-C5-C6 179°; C5-C6-C7-N8 125°; C6-C7-N8-H17 174°, 0.0
- 2: C1-S2-N3-C4 177°; N3-C4-C5-C6 179°; C5-C6-C7-N8 115°; C6-C7-N8-H17 -56°, 0.4
- 3: C1-S2-N3-C4 180°; N3-C4-C5-C6 174°; C5-C6-C7-N8 69°; C6-C7-N8-H17 53°, 5.9
- 4: C1-S2-N3-C4 -177°; N3-C4-C5-C6 -176°; C5-C6-C7-N8 -127°; C6-C7-N8-H17 -176°, 6.0